Enthalpies of homolysis (calculated, isolated molecules, 298.15 K, ±2 kJ/mol):

**CS(=O)(=O)CBc1ccc(C#N)cc1**

| bond | radicals formed | enthalpy of homolysis (kJ/mol) |
| --- | --- | --- |
| C-S | C[S](=O)=O + [CH2]Bc1ccc(C#N)cc1 | 269 |
| C-S | [CH3] (methyl radical) + N#Cc1ccc(BC[S](=O)=O)cc1 | 299 |
| C-H | CS(=O)(=O)[CH]Bc1ccc(C#N)cc1 + [H] (hydrogen atom) | 396 |
| C-H | [CH2]S(=O)(=O)CBc1ccc(C#N)cc1 + [H] (hydrogen atom) | 438 |
| B-H | CS(=O)(=O)C[B]c1ccc(C#N)cc1 + [H] (hydrogen atom) | 441 |
| C-B | [CH2]S(C)(=O)=O + [BH]c1ccc(C#N)cc1 | 450 |
| C-H | CS(=O)(=O)CBc1[c]cc(C#N)cc1 + [H] (hydrogen atom) | 468 |
| C-H | CS(=O)(=O)CBc1c[c]c(C#N)cc1 + [H] (hydrogen atom) | 480 |
| C-B | [BH]CS(C)(=O)=O + N#Cc1cc[c]cc1 | 497 |
| C-C | CS(=O)(=O)CBc1cc[c]cc1 + [C]#N | 552 |

**CSC1CCN(C=O)CC1**

| bond | radicals formed | enthalpy of homolysis (kJ/mol) |
| --- | --- | --- |
| C-S | C[S] + O=CN1CC[CH]CC1 | 303 |
| C-S | [CH3] (methyl radical) + O=CN1CCC([S])CC1 | 309 |
| C-H | CS[C]1CCN(C=O)CC1 + [H] (hydrogen atom) | 387 |
| C-H | [CH2]SC1CCN(C=O)CC1 + [H] (hydrogen atom) | 392 |
| C-H | CSC1C[CH]N(C=O)CC1 + [H] (hydrogen atom) | 393 |
| C-H | CSC1CCN([C]=O)CC1 + [H] (hydrogen atom) | 395 |
| C-N | CSC1CC[N]CC1 + [CH]=O (formyl radical) | 397 |
| C-H | CSC1[CH]CN(C=O)CC1 + [H] (hydrogen atom) | 422 |

**CN(C)C1C=C1N**

| bond | radicals formed | enthalpy of homolysis (kJ/mol) |
| --- | --- | --- |
| C-N | [CH3] (methyl radical) + C[N]C1C=C1N | 315 |
| C-N | C[N]C + NC1=C[CH]1 | 326 |
| N-H | CN(C)C1C=C1[NH] + [H] (hydrogen atom) | 377 |
| C-H | [CH2]N(C)C1C=C1N + [H] (hydrogen atom) | 382 |
| C-H | CN(C)[C]1C=C1N + [H] (hydrogen atom) | 395 |
| C-N | CN(C)C1[C]=C1 + [NH2] (amino radical) | 399 |
| C-H | CN(C)C1[C]=C1N + [H] (hydrogen atom) | 437 |

**c1cc(CCC2CO2)ccn1**

| bond | radicals formed | enthalpy of homolysis (kJ/mol) |
| --- | --- | --- |
| C-C | [CH2]c1ccncc1 + [CH2]C1CO1 | 321 |
| C-H | [CH](CC1CO1)c1ccncc1 + [H] (hydrogen atom) | 374 |
| C-C | [CH2]Cc1ccncc1 + [CH]1CO1 | 406 |
| C-H | [CH](Cc1ccncc1)C1CO1 + [H] (hydrogen atom) | 410 |
| C-H | c1cc(CC[C]2CO2)ccn1 + [H] (hydrogen atom) | 430 |
| C-C | [c]1ccncc1 + [CH2]CC1CO1 | 432 |
| C-H | [CH]1OC1CCc1ccncc1 + [H] (hydrogen atom) | 435 |
| C-H | [c]1cc(CCC2CO2)ccn1 + [H] (hydrogen atom) | 449 |
| C-H | [c]1cnccc1CCC1CO1 + [H] (hydrogen atom) | 472 |